# Conformers, computed (isolated molecules, atoms numbered as in the SMILES, hydrogens last, from a machine-learned potential, ±0.004 eV)

## N[C@H]1CC[C@@](NCc2c[nH]c3c2CCN[C@@H]3N)(C(F)(F)F)C1

conformer	shape	energy above the lowest (eV)
1	H23-N1-C2-C3 -53°; C4-C5-N6-C7 -69°; C5-N6-C7-C8 -175°; N6-C7-C8-C9 119°; N15-C16-N17-H41 -67°	0.000
2	H23-N1-C2-C3 -171°; C4-C5-N6-C7 -50°; C5-N6-C7-C8 178°; N6-C7-C8-C9 -120°; N15-C16-N17-H41 69°	0.021
3	H23-N1-C2-C3 56°; C4-C5-N6-C7 -55°; C5-N6-C7-C8 -159°; N6-C7-C8-C9 -94°; N15-C16-N17-H41 69°	0.031
4	H23-N1-C2-C3 63°; C4-C5-N6-C7 -67°; C5-N6-C7-C8 72°; N6-C7-C8-C9 -126°; N15-C16-N17-H41 -62°	0.036
5	H23-N1-C2-C3 -59°; C4-C5-N6-C7 -51°; C5-N6-C7-C8 -58°; N6-C7-C8-C9 -64°; N15-C16-N17-H41 -64°	0.066

## N[C@H]1CC[C@H](OC(=O)c2cnccn2)C1

conformer	shape	energy above the lowest (eV)
1	H16-N1-C2-C3 -174°; C4-C5-O6-C7 171°; C5-O6-C7-O8 0°; O6-C7-C9-C10 -177°	0.000
2	H16-N1-C2-C3 -180°; C4-C5-O6-C7 77°; C5-O6-C7-O8 0°; O6-C7-C9-C10 -175°	0.026
3	H16-N1-C2-C3 62°; C4-C5-O6-C7 79°; C5-O6-C7-O8 1°; O6-C7-C9-C10 -170°	0.028
4	H16-N1-C2-C3 63°; C4-C5-O6-C7 164°; C5-O6-C7-O8 -1°; O6-C7-C9-C10 176°	0.034
5	H16-N1-C2-C3 179°; C4-C5-O6-C7 164°; C5-O6-C7-O8 0°; O6-C7-C9-C10 178°	0.040

## N[C@H]1CC[C@@H](OC(=O)c2cnccn2)C1

conformer	shape	energy above the lowest (eV)
1	H16-N1-C2-C3 52°; C4-C5-O6-C7 -78°; C5-O6-C7-O8 -2°; O6-C7-C9-C10 171°	0.000
2	H16-N1-C2-C3 -180°; C4-C5-O6-C7 -166°; C5-O6-C7-O8 4°; O6-C7-C9-C10 -171°	0.006
3	H16-N1-C2-C3 62°; C4-C5-O6-C7 -83°; C5-O6-C7-O8 -1°; O6-C7-C9-C10 173°	0.013
4	H16-N1-C2-C3 -172°; C4-C5-O6-C7 -76°; C5-O6-C7-O8 0°; O6-C7-C9-C10 -178°	0.032
5	H16-N1-C2-C3 -63°; C4-C5-O6-C7 -75°; C5-O6-C7-O8 0°; O6-C7-C9-C10 178°	0.038

## N[C@H]1CC[C@@H](Oc2cnnc3c4c(ncc23)CCSC4)C1

conformer	shape	energy above the lowest (eV)
1	H22-N1-C2-C3 -55°; C4-C5-O6-C7 -174°; C5-O6-C7-C8 1°	0.000
2	H22-N1-C2-C3 65°; C4-C5-O6-C7 -173°; C5-O6-C7-C8 0°	0.006
3	H22-N1-C2-C3 177°; C4-C5-O6-C7 -173°; C5-O6-C7-C8 -1°	0.009
4	H22-N1-C2-C3 59°; C4-C5-O6-C7 -169°; C5-O6-C7-C8 0°	0.070
5	H22-N1-C2-C3 66°; C4-C5-O6-C7 -75°; C5-O6-C7-C8 2°	0.074

## N[C@H]1CC[C@H](S(N)(=O)=O)[C@H]1C(=O)O

conformer	shape	energy above the lowest (eV)
1	H14-N1-C2-C3 62°; C4-C5-S6-N7 67°; C5-S6-N7-H22 112°; C5-C10-C11-O12 133°; C10-C11-O13-H25 -4°; hydrogen bond N1-H···O12 2.16 Å; hydrogen bond O13-H···O8 1.77 Å	0.000
2	H14-N1-C2-C3 180°; C4-C5-S6-N7 -56°; C5-S6-N7-H22 -122°; C5-C10-C11-O12 133°; C10-C11-O13-H25 -4°; hydrogen bond N1-H···O12 2.16 Å; hydrogen bond O13-H···O9 1.76 Å	0.020
3	H14-N1-C2-C3 83°; C4-C5-S6-N7 170°; C5-S6-N7-H22 -151°; C5-C10-C11-O12 -85°; C10-C11-O13-H25 2°; hydrogen bond N7-H···O12 2.11 Å; hydrogen bond O13-H···N1 1.73 Å	0.039
4	H14-N1-C2-C3 54°; C4-C5-S6-N7 160°; C5-S6-N7-H22 47°; C5-C10-C11-O12 -31°; C10-C11-O13-H25 176°; hydrogen bond N7-H···O12 2.07 Å	0.042
5	H14-N1-C2-C3 56°; C4-C5-S6-N7 70°; C5-S6-N7-H22 -126°; C5-C10-C11-O12 -4°; C10-C11-O13-H25 178°	0.064

## N[C@H]1CC[C@H](S(N)(=O)=O)[C@@H]1C(=O)O

conformer	shape	energy above the lowest (eV)
1	H14-N1-C2-C3 54°; C4-C5-S6-N7 -63°; C5-S6-N7-H22 -90°; C5-C10-C11-O12 -90°; C10-C11-O13-H25 -175°; hydrogen bond N7-H···O12 2.20 Å	0.000
2	H14-N1-C2-C3 57°; C4-C5-S6-N7 -174°; C5-S6-N7-H22 -135°; C5-C10-C11-O12 -84°; C10-C11-O13-H25 -175°	0.050
3	H14-N1-C2-C3 179°; C4-C5-S6-N7 -37°; C5-S6-N7-H22 146°; C5-C10-C11-O12 -33°; C10-C11-O13-H25 178°; hydrogen bond N7-H···O12 2.14 Å	0.067
4	H14-N1-C2-C3 173°; C4-C5-S6-N7 -172°; C5-S6-N7-H22 -69°; C5-C10-C11-O12 -84°; C10-C11-O13-H25 -174°	0.075
5	H14-N1-C2-C3 75°; C4-C5-S6-N7 -141°; C5-S6-N7-H22 157°; C5-C10-C11-O12 26°; C10-C11-O13-H25 2°; hydrogen bond O13-H···N1 1.83 Å	0.076